## Computed bond lengths and angles of NCc1ccc2cc(S)oc2c1 (gas phase, atoms numbered as in the SMILES, hydrogens last)

bond	length (Å)
N1-C2	1.460
C2-C3	1.509
C3:C4	1.406
C4:C5	1.386
C5:C6	1.397
C6:C7	1.439
C7:C8	1.355
C8-S9	1.739
C8:O10	1.374
O10:C11	1.366
C11:C12	1.384
C12:C3	1.391
C11:C6	1.397
N1-H13	1.012
N1-H14	1.010
C2-H15	1.095
C2-H16	1.092
C4-H17	1.082
C5-H18	1.081
C7-H19	1.075
S9-H20	1.340
C12-H21	1.080

angle	value (degrees)
N1-C2-C3	111.4
C2-C3-C4	119.5
C2-C3-C12	120.3
C4-C3-C12	120.3
C3-C4-C5	122.1
C4-C5-C6	118.2
C5-C6-C7	135.9
C5-C6-C11	118.6
C7-C6-C11	105.5
C6-C7-C8	106.0
C7-C8-S9	130.1
C7-C8-O10	112.1
S9-C8-O10	117.6
C8-O10-C11	105.8